Conformers, computed (isolated molecules, atoms numbered as in the SMILES, hydrogens last, ±0.004 eV):

C[C@H]1N[C@H]2O[C@@](Cl)(S(N)(=O)=O)N(C(F)(F)C(C)(C)C)[C@@]2(Br)[C@@H]1C

{"conformer": "1", "shape": "O5-C6-S8-N9 -51°; C6-S8-N9-H30 -70°; C6-N12-C13-F14 48°; N12-C13-C16-C17 -45°", "energy_above_the_lowest_ev": 0.000}
{"conformer": "2", "shape": "O5-C6-S8-N9 72°; C6-S8-N9-H30 78°; C6-N12-C13-F14 70°; N12-C13-C16-C17 -49°; hydrogen bond N9-H···N3 2.11 Å", "energy_above_the_lowest_ev": 0.042}
{"conformer": "3", "shape": "O5-C6-S8-N9 -14°; C6-S8-N9-H30 59°; C6-N12-C13-F14 115°; N12-C13-C16-C17 157°", "energy_above_the_lowest_ev": 0.105}
{"conformer": "4", "shape": "O5-C6-S8-N9 96°; C6-S8-N9-H30 76°; C6-N12-C13-F14 1°; N12-C13-C16-C17 56°; hydrogen bond N9-H···N3 2.16 Å", "energy_above_the_lowest_ev": 0.127}
{"conformer": "5", "shape": "O5-C6-S8-N9 68°; C6-S8-N9-H30 105°; C6-N12-C13-F14 51°; N12-C13-C16-C17 -46°", "energy_above_the_lowest_ev": 0.164}

C[C@H]1N[C@@H]2O[C@](Cl)(S(N)(=O)=O)N(C(F)(F)C(C)(C)C)[C@@]2(Br)[C@H]1C

{"conformer": "1", "shape": "O5-C6-S8-N9 -64°; C6-S8-N9-H30 -68°; C6-N12-C13-F14 -166°; N12-C13-C16-C17 49°", "energy_above_the_lowest_ev": 0.000}
{"conformer": "2", "shape": "O5-C6-S8-N9 50°; C6-S8-N9-H30 -63°; C6-N12-C13-F14 -52°; N12-C13-C16-C17 165°", "energy_above_the_lowest_ev": 0.031}
{"conformer": "3", "shape": "O5-C6-S8-N9 149°; C6-S8-N9-H30 65°; C6-N12-C13-F14 -17°; N12-C13-C16-C17 180°", "energy_above_the_lowest_ev": 0.064}
{"conformer": "4", "shape": "O5-C6-S8-N9 43°; C6-S8-N9-H30 -94°; C6-N12-C13-F14 -15°; N12-C13-C16-C17 -63°", "energy_above_the_lowest_ev": 0.092}
{"conformer": "5", "shape": "O5-C6-S8-N9 149°; C6-S8-N9-H30 65°; C6-N12-C13-F14 -17°; N12-C13-C16-C17 61°", "energy_above_the_lowest_ev": 0.135}